Tautomeric equilibria, computed (gas phase, 298.15 K, ±1.7 kJ/mol):

| tautomer A | tautomer B | ΔH (A to B) (kJ/mol) | ΔG (A to B) (kJ/mol) |
| --- | --- | --- | --- |
| C=CCNCOC(=C)O | C=CCNCOC(C)=O | -110 | -113 |
| C=C(O)CNCBr | CC(=O)CNCBr | -48 | -53 |
| CC(O)=CNCBr | CC(=O)CNCBr | -34 | -36 |
| C=C(O)CNCC#N | CC(=O)CNCC#N | -48 | -51 |
| CC(O)=CNCC#N | CC(=O)CNCC#N | -28 | -31 |
| C=C(O)CNC=C(C)O | CC(=O)CNCC(C)=O | -73 | -75 |
| C=C(O)CNCC(C)=O | CC(=O)CNCC(C)=O | -37 | -38 |
| CC(O)=CNC=C(C)O | CC(=O)CNCC(C)=O | -74 | -74 |
| CC(=O)CNC=C(C)O | CC(=O)CNCC(C)=O | -24 | -23 |
| CC(=O)CNCC(=N)O | CC(=O)CNCC(N)=O | -51 | -52 |
| CC(O)=CNC=C(N)O | CC(=O)CNCC(N)=O | -123 | -127 |
| C=C(O)CNC=C(N)O | CC(=O)CNCC(N)=O | -145 | -148 |
| CC(O)=CNCC(N)=O | CC(=O)CNCC(N)=O | -33 | -36 |
| CC(O)=CNCF | CC(=O)CNCF | -30 | -33 |
| C=C(O)CNCF | CC(=O)CNCF | -47 | -51 |
| C=C(O)CNCN(C)C | CC(=O)CNCN(C)C | -41 | -44 |
| CC(O)=CNCN(C)C | CC(=O)CNCN(C)C | -38 | -37 |
| CC(O)=CNCO | CC(=O)CNCO | -28 | -30 |
| C=C(O)CNCO | CC(=O)CNCO | -45 | -48 |